**Conformers, computed (isolated molecules, atoms numbered as in the SMILES, hydrogens last, machine-learned potential, ±0.1 kcal/mol)**

O=P(O)(O)OCc1ccncc1

| conformer | shape | relative energy (kcal/mol) |
| --- | --- | --- |
| 1 | O1-P2-O3-H13 -31°; O1-P2-O4-H14 -30°; O1-P2-O5-C6 -47°; P2-O5-C6-C7 110°; O5-C6-C7-C8 -69° | 0.00 |
| 2 | O1-P2-O3-H13 28°; O1-P2-O4-H14 25°; O1-P2-O5-C6 50°; P2-O5-C6-C7 -178°; O5-C6-C7-C8 170° | 0.09 |
| 3 | O1-P2-O3-H13 -25°; O1-P2-O4-H14 -29°; O1-P2-O5-C6 -48°; P2-O5-C6-C7 -177°; O5-C6-C7-C8 -167° | 0.13 |
| 4 | O1-P2-O3-H13 -35°; O1-P2-O4-H14 40°; O1-P2-O5-C6 -33°; P2-O5-C6-C7 -68°; O5-C6-C7-C8 -78° | 0.21 |
| 5 | O1-P2-O3-H13 41°; O1-P2-O4-H14 170°; O1-P2-O5-C6 -32°; P2-O5-C6-C7 -69°; O5-C6-C7-C8 97° | 0.89 |

C=C[C@]1(CCO)C[C@H](OCc2ccon2)C[C@H]1NC(C)=O

| conformer | shape | relative energy (kcal/mol) |
| --- | --- | --- |
| 1 | C1-C2-C3-C4 -117°; C2-C3-C4-C5 -175°; C3-C4-C5-O6 -81°; C4-C5-O6-H29 -177°; C7-C8-O9-C10 168°; hydrogen bond N18-H···O6 2.00 Å | 0.00 |
| 2 | C1-C2-C3-C4 -134°; C2-C3-C4-C5 62°; C3-C4-C5-O6 91°; C4-C5-O6-H29 169°; C7-C8-O9-C10 68°; hydrogen bond N18-H···O6 1.92 Å | 0.17 |
| 3 | C1-C2-C3-C4 127°; C2-C3-C4-C5 -65°; C3-C4-C5-O6 -178°; C4-C5-O6-H29 -65°; C7-C8-O9-C10 167° | 3.07 |
| 4 | C1-C2-C3-C4 -52°; C2-C3-C4-C5 -64°; C3-C4-C5-O6 175°; C4-C5-O6-H29 54°; C7-C8-O9-C10 175° | 3.18 |
| 5 | C1-C2-C3-C4 -107°; C2-C3-C4-C5 47°; C3-C4-C5-O6 155°; C4-C5-O6-H29 171°; C7-C8-O9-C10 75° | 3.22 |

C=C[C@]1(CCO)C[C@H](OCc2ccon2)C[C@@H]1NC(C)=O

| conformer | shape | relative energy (kcal/mol) |
| --- | --- | --- |
| 1 | C1-C2-C3-C4 -19°; C2-C3-C4-C5 -166°; C3-C4-C5-O6 -55°; C4-C5-O6-H29 -48°; C7-C8-O9-C10 172°; hydrogen bond O6-H···O21 1.91 Å | 0.00 |
| 2 | C1-C2-C3-C4 -26°; C2-C3-C4-C5 -61°; C3-C4-C5-O6 -68°; C4-C5-O6-H29 179°; C7-C8-O9-C10 77° | 3.91 |
| 3 | C1-C2-C3-C4 95°; C2-C3-C4-C5 56°; C3-C4-C5-O6 178°; C4-C5-O6-H29 67°; C7-C8-O9-C10 76°; hydrogen bond N18-H···O9 2.19 Å | 3.98 |
| 4 | C1-C2-C3-C4 -20°; C2-C3-C4-C5 -67°; C3-C4-C5-O6 176°; C4-C5-O6-H29 178°; C7-C8-O9-C10 78° | 4.10 |
| 5 | C1-C2-C3-C4 -39°; C2-C3-C4-C5 -78°; C3-C4-C5-O6 48°; C4-C5-O6-H29 37°; C7-C8-O9-C10 76° | 4.89 |

C=C[C@]1(CCO)C[C@@H](OCc2ccon2)C[C@H]1NC(C)=O

| conformer | shape | relative energy (kcal/mol) |
| --- | --- | --- |
| 1 | C1-C2-C3-C4 -133°; C2-C3-C4-C5 62°; C3-C4-C5-O6 90°; C4-C5-O6-H29 168°; C7-C8-O9-C10 -173°; hydrogen bond N18-H···O6 1.90 Å | 0.00 |
| 2 | C1-C2-C3-C4 -68°; C2-C3-C4-C5 -61°; C3-C4-C5-O6 -176°; C4-C5-O6-H29 -58°; C7-C8-O9-C10 -91°; hydrogen bond N18-H···O9 2.19 Å | 1.26 |
| 3 | C1-C2-C3-C4 102°; C2-C3-C4-C5 177°; C3-C4-C5-O6 -82°; C4-C5-O6-H29 179°; C7-C8-O9-C10 -73°; hydrogen bond N18-H···O6 2.05 Å | 1.32 |
| 4 | C1-C2-C3-C4 1°; C2-C3-C4-C5 178°; C3-C4-C5-O6 69°; C4-C5-O6-H29 -79°; C7-C8-O9-C10 -74°; hydrogen bond O6-H···O9 1.82 Å | 1.91 |
| 5 | C1-C2-C3-C4 -125°; C2-C3-C4-C5 56°; C3-C4-C5-O6 66°; C4-C5-O6-H29 -174°; C7-C8-O9-C10 -61°; hydrogen bond N18-H···O6 2.14 Å | 3.13 |

CN(C)CC(C)(C)Cl

| conformer | shape | relative energy (kcal/mol) |
| --- | --- | --- |
| 1 | C1-N2-C4-C5 -113°; N2-C4-C5-C6 -64° | 0.00 |
| 2 | C1-N2-C4-C5 108°; N2-C4-C5-C6 53° | 0.90 |
| 3 | C1-N2-C4-C5 -62°; N2-C4-C5-C6 -168° | 3.57 |
| 4 | C1-N2-C4-C5 -79°; N2-C4-C5-C6 -76° | 3.76 |

c1onnc1OCC1CCCCC1

| conformer | shape | relative energy (kcal/mol) |
| --- | --- | --- |
| 1 | N4-C5-O6-C7 -16°; C5-O6-C7-C8 -72°; O6-C7-C8-C9 -58°; C7 on C8 equatorial | 0.00 |
| 2 | N4-C5-O6-C7 -1°; C5-O6-C7-C8 -179°; O6-C7-C8-C9 -175°; C7 on C8 equatorial | 0.06 |
| 3 | N4-C5-O6-C7 0°; C5-O6-C7-C8 179°; O6-C7-C8-C9 63°; C7 on C8 equatorial | 0.37 |
| 4 | N4-C5-O6-C7 -1°; C5-O6-C7-C8 -102°; O6-C7-C8-C9 -174°; C7 on C8 equatorial | 1.02 |
| 5 | N4-C5-O6-C7 179°; C5-O6-C7-C8 -78°; O6-C7-C8-C9 -61°; C7 on C8 equatorial | 1.20 |